**Geometry (calculated, isolated molecules, Å, at the energy minimum)**

19
C7H9NO2
H -0.5819 -1.9831 -0.3281
C 1.0477 1.5679 -0.8889
H -2.9998 -0.6542 1.0193
C -0.5818 0.1137 -0.0087
C -2.2735 -1.4595 0.9287
H 3.7271 1.6793 -1.3106
N -3.5351 -3.7238 0.5631
H 4.2448 1.4482 0.4471
O 0.2929 0.3373 -0.9950
C 2.1692 1.4380 0.0858
H -1.8475 -1.1271 -1.1731
C -2.9846 -2.7220 0.7353
C -1.3151 -1.1841 -0.2240
O -0.7590 0.8545 0.9257
C 3.4472 1.5236 -0.2770
H 0.3630 2.3627 -0.5990
H -1.7302 -1.5005 1.8708
H 1.4219 1.7457 -1.8927
H 1.8950 1.2836 1.1213

Structure: C=CCOC(=O)CCC#N

24
C7H8F3N3O3
O 2.3247 -1.2231 -1.3252
H -1.3226 1.6084 -1.8411
C -3.7720 2.0717 1.9457
O -3.2004 2.6099 -0.7493
C -2.4532 1.8539 -0.1806
O 0.5123 0.1109 -1.3809
C -0.4119 0.4460 -0.4438
H 3.5121 -1.5596 0.3301
H 4.8610 -1.7592 -1.7759
H 4.9040 -3.2686 -0.8594
H -1.6840 1.7033 1.8135
C 3.1478 -2.1140 -0.5330
H -2.6749 0.3573 1.3370
C -2.5857 1.4397 1.2632
H 3.8652 -3.1309 -2.2814
C 4.2611 -2.5945 -1.4222
N 0.9407 -0.8935 0.5546
F -3.6953 3.4012 1.9718
N -0.2253 -0.1009 0.7035
F -3.8211 1.6531 3.2192
N -1.3830 1.3080 -0.8810
H 2.5179 -2.9273 -0.1765
C 1.3095 -0.7244 -0.6639
F -4.9272 1.7326 1.3758

Structure: CCOc1nnc(NC(=O)CC(F)(F)F)o1

24
C9H12O2S
H -1.1212 -4.6507 1.4846
C -0.5421 0.0527 -0.2530
C -0.6027 2.2502 -1.3541
C -0.4299 -2.1169 0.9098
H -1.2360 -2.5007 0.2930
O -1.1991 4.7496 -1.5411
H -0.1140 -6.0705 3.1935
H 1.1223 5.0147 -3.1009
H 0.6978 1.7808 0.2022
H 1.6624 3.3160 -2.9553
H 0.1176 3.7093 -3.7833
H 1.0482 -4.7093 3.6547
H -1.4087 1.9940 -2.0290
C -0.3099 -4.2737 2.0969
C 0.1192 -2.9149 1.8489
C -0.0048 -0.7602 0.6813
H 0.7925 -0.3775 1.3105
H 0.9258 -2.5289 2.4641
C -0.0923 1.4104 -0.4420
C 0.8044 3.9806 -2.9864
C 0.2370 -5.0627 3.0321
H -1.3423 -0.3125 -0.8872
O 0.9206 4.1152 -0.4000
S -0.0450 3.9050 -1.4393

Structure: C=C/C=C/C=C/C=C/S(C)(=O)=O

24
C9H12O2S
H -1.3584 -0.3433 -2.6105
H 0.1245 -1.4697 -0.1231
S 0.0095 2.5763 2.5805
H 1.7634 3.8645 3.3695
H 0.8526 -5.8657 -1.6733
H -0.0313 -5.0218 -3.0603
C -0.5999 2.3662 0.9544
O -0.9931 3.2639 3.3399
C 1.3707 3.6823 2.3714
O 0.5327 1.3207 3.0360
H -1.5116 1.7361 -1.4784
H 0.0196 0.3903 0.8811
C -1.0138 0.9151 -0.9782
C -0.4867 1.1800 0.3407
H -0.7022 -2.6394 -2.8245
H -1.1047 3.2237 0.5291
H 1.0116 4.6097 1.9340
H 2.1203 3.2095 1.7440
C -0.9261 -0.2731 -1.6189
C 0.3404 -3.8411 -1.3490
H 0.7702 -3.8159 -0.3543
C 0.3908 -4.9723 -2.0653
C -0.3125 -1.4769 -1.1143
C -0.2659 -2.6193 -1.8306

Structure: C=C/C=C/C=C\C=C\S(C)(=O)=O